**Geometry (calculated, isolated molecules, Å, at the energy minimum)**

22
C10H9NO2
O -3.7405 -1.4934 -0.5590
C 3.8035 2.3491 0.5093
H -1.9245 0.2508 -0.8597
H -0.7274 -1.9806 0.9202
C -2.8835 -1.9988 0.4374
C 2.5873 0.3135 -0.1101
C 1.3606 2.3515 0.3361
H -3.3648 -1.7541 -1.4053
H 1.3947 -1.3862 -0.6576
H -2.9333 -3.0913 0.4851
C 2.5717 1.6639 0.2447
H 1.3572 3.3980 0.6028
C -1.4528 -1.5915 0.2116
C 1.3945 -0.3461 -0.3642
C 0.1813 0.3332 -0.2674
N 4.7974 2.9034 0.7244
C -1.1041 -0.3645 -0.5098
H 3.5306 -0.2066 -0.1899
O -1.0265 -1.6475 -1.1526
H -0.7656 2.2179 0.1369
C 0.1735 1.6843 0.0752
H -3.2296 -1.6048 1.3919

Structure: N#Cc1ccc([C@H]2O[C@@H]2CO)cc1

21
C8H9BrO2S
C -0.8359 -0.7407 0.3235
C -1.2738 -3.0622 -1.2263
H -1.1296 -3.6216 -0.3061
H -0.6708 -1.4372 1.1416
C -0.0358 0.5103 0.5051
C 0.9450 0.5402 1.4933
H -2.3148 -2.8001 -1.3797
H 2.4866 1.6945 2.4331
H 2.1467 3.6618 0.9724
H -0.8879 -3.6259 -2.0731
C 1.7297 1.6744 1.6624
C 0.5643 2.7458 -0.1527
Br -2.7493 -0.4171 0.2561
H -0.9784 1.5851 -1.0954
O -0.6030 -0.7976 -2.3184
H 1.0971 -0.3244 2.1252
S -0.2889 -1.5982 -1.1758
H 0.4185 3.6013 -0.7964
C 1.5390 2.7780 0.8401
C -0.2236 1.6163 -0.3232
O 1.0648 -1.9825 -0.9056

Structure: CS(=O)(=O)[C@H](Br)c1ccccc1